Acidities (computed, gas phase, 298.15 K, from a machine-learned potential, ±0.5 kcal/mol)

O=C(CS)NCC(F)(F)F

ion formed	atom	deprotonation enthalpy (kcal/mol)
O=C(C[S-])NCC(F)(F)F	S	335.0
O=C(CS)[N-]CC(F)(F)F	N	341.2
O=C([CH-]S)NCC(F)(F)F	C	354.3

NCc1cc2ccc(Br)cc2o1

ion formed	atom	deprotonation enthalpy (kcal/mol)
[NH-]Cc1cc2ccc(Br)cc2o1	N	383.4

SCOCS

ion formed	atom	deprotonation enthalpy (kcal/mol)
[S-]COCS	S	342.3

SC=CCl

ion formed	atom	deprotonation enthalpy (kcal/mol)
[S-]C=CCl	S	338.5

CC(=O)Oc1ccc(N(C)C)[nH]1

ion formed	atom	deprotonation enthalpy (kcal/mol)
CC(=O)Oc1ccc(N(C)C)[n-]1	N	343.1
[CH2-]C(=O)Oc1ccc(N(C)C)[nH]1	C	358.5

CC(=O)NN1CCC(CN)CC1=O

ion formed	atom	deprotonation enthalpy (kcal/mol)
CC(=O)[N-]N1CCC(CN)CC1=O	N	348.2
CC(=O)NN1CCC(CN)[CH-]C1=O	C	361.4
[CH2-]C(=O)NN1CCC(CN)CC1=O	C	366.5
CC(=O)NN1CCC(C[NH-])CC1=O	N	384.6

CS(=O)(=O)c1nc(Cl)co1

ion formed	atom	deprotonation enthalpy (kcal/mol)
[CH2-]S(=O)(=O)c1nc(Cl)co1	C	351.8